Enthalpies of homolysis (computed, gas phase, 298.15 K, ±0.5 kcal/mol)

CN=CCc1ccc(F)cc1:

bond	radicals formed	enthalpy of homolysis (kcal/mol)
C-N	[CH3] (methyl radical) + [N]=CCc1ccc(F)cc1	74.7
C-C	[CH]=NC + [CH2]c1ccc(F)cc1	77.9
C-H	CN=C[CH]c1ccc(F)cc1 + [H] (hydrogen atom)	81.0
C-H	[CH2]N=CCc1ccc(F)cc1 + [H] (hydrogen atom)	89.1
C-C	[CH2]C=NC + Fc1cc[c]cc1	92.3
C-H	CN=[C]Cc1ccc(F)cc1 + [H] (hydrogen atom)	97.6
C-H	CN=CCc1[c]cc(F)cc1 + [H] (hydrogen atom)	112.9
C-H	CN=CCc1c[c]c(F)cc1 + [H] (hydrogen atom)	115.0
C-F	CN=CCc1cc[c]cc1 + [F] (fluorine atom)	126.6

CN=CCc1ccc(N)cc1:

bond	radicals formed	enthalpy of homolysis (kcal/mol)
C-N	[CH3] (methyl radical) + [N]=CCc1ccc(N)cc1	74.3
C-C	[CH]=NC + [CH2]c1ccc(N)cc1	76.9
C-H	CN=C[CH]c1ccc(N)cc1 + [H] (hydrogen atom)	79.9
C-H	[CH2]N=CCc1ccc(N)cc1 + [H] (hydrogen atom)	89.1
N-H	CN=CCc1ccc([NH])cc1 + [H] (hydrogen atom)	90.2
C-C	[CH2]C=NC + Nc1cc[c]cc1	92.4
C-H	CN=[C]Cc1ccc(N)cc1 + [H] (hydrogen atom)	97.6
C-N	CN=CCc1cc[c]cc1 + [NH2] (amino radical)	104.0
C-H	CN=CCc1[c]cc(N)cc1 + [H] (hydrogen atom)	113.0
C-H	CN=CCc1c[c]c(N)cc1 + [H] (hydrogen atom)	113.0